**Geometry of CSc1cc(S)no1, C4H5NOS2, computed (gas phase, Å, at the energy minimum)**

13
CSc1cc(S)no1
C -0.23 0.39 -0.29
H 2.03 0.81 3.45
C -1.04 -1.55 -2.00
H -0.01 -1.88 -2.11
H -1.51 -2.07 -1.17
H -0.23 2.51 0.28
H -1.58 -1.75 -2.92
N 0.99 -0.34 1.44
O 0.31 -0.71 0.26
S 1.50 1.88 2.85
S -1.12 0.23 -1.77
C 0.06 1.49 0.46
C 0.82 0.96 1.53

Rotational constants (GHz): 5.471, 0.700, 0.623